Conformers, computed (isolated molecules, atoms numbered as in the SMILES, hydrogens last, from a machine-learned potential, ±0.1 kcal/mol)

O[C@H](c1ccc2ccncc2c1)C1CCCCC1

| conformer | shape | relative energy (kcal/mol) |
| --- | --- | --- |
| 1 | H19-O1-C2-C3 -57°; O1-C2-C3-C4 -37°; O1-C2-C13-C14 -171°; C2 on C13 equatorial | 0.00 |
| 2 | H19-O1-C2-C3 -55°; O1-C2-C3-C4 149°; O1-C2-C13-C14 -173°; C2 on C13 equatorial | 0.06 |
| 3 | H19-O1-C2-C3 -180°; O1-C2-C3-C4 -51°; O1-C2-C13-C14 -59°; C2 on C13 equatorial | 0.52 |
| 4 | H19-O1-C2-C3 -54°; O1-C2-C3-C4 -53°; O1-C2-C13-C14 179°; C2 on C13 axial | 0.77 |
| 5 | H19-O1-C2-C3 73°; O1-C2-C3-C4 172°; O1-C2-C13-C14 64°; C2 on C13 equatorial | 1.04 |

C[S@](=O)/C=C/C=C/C=C/S

| conformer | shape | relative energy (kcal/mol) |
| --- | --- | --- |
| 1 | C1-S2-C4-C5 119°; C4-C5-C6-C7 180°; C6-C7-C8-C9 180°; C8-C9-S10-H20 0° | 0.00 |
| 2 | C1-S2-C4-C5 119°; C4-C5-C6-C7 180°; C6-C7-C8-C9 180°; C8-C9-S10-H20 -166° | 0.24 |
| 3 | C1-S2-C4-C5 -122°; C4-C5-C6-C7 -179°; C6-C7-C8-C9 -180°; C8-C9-S10-H20 0° | 1.46 |
| 4 | C1-S2-C4-C5 -122°; C4-C5-C6-C7 -180°; C6-C7-C8-C9 180°; C8-C9-S10-H20 -169° | 1.75 |
| 5 | C1-S2-C4-C5 119°; C4-C5-C6-C7 -21°; C6-C7-C8-C9 180°; C8-C9-S10-H20 178° | 3.34 |